# Heats of reaction, computed (gas phase, 298.15 K, ±0.7 kcal/mol)

reaction	reaction enthalpy (kcal/mol)	ΔG (kcal/mol)
NCC(=O)Nc1cccc(Cl)c1 + hydrogen bromide, Br -> O=C(CBr)Nc1cccc(Cl)c1 + ammonia, N	-1.0	-1.6
O=C(CBr)Nc1ccc(Cl)c(Cl)c1 + hydrogen chloride, Cl -> O=C(CBr)Nc1cccc(Cl)c1 + chlorine, ClCl	26.9	26.2
O=C(CBr)Nc1cc(Cl)ccc1Cl + hydrogen chloride, Cl -> O=C(CBr)Nc1cccc(Cl)c1 + chlorine, ClCl	29.2	28.5
bromomethane, CBr + CC(=O)Nc1cccc(Cl)c1 -> O=C(CBr)Nc1cccc(Cl)c1 + methane, C	-2.3	-0.1
COCCC(O)C(C)Cl -> CC=C(O)CCOC + hydrogen chloride, Cl	11.3	-0.2
COCCC(O)C(C)O -> CC=C(O)CCOC + water, O	7.5	-4.6
COCCC(O)=CCCl + hydrogen chloride, Cl -> CC=C(O)CCOC + chlorine, ClCl	29.0	28.3
CC=C(O)CC + dimethyl ether, COC -> CC=C(O)CCOC + methane, C	-8.3	-6.1
CS(=O)c1nccc([N+](=O)[O-])c1[SiH3] + water, O -> CS(=O)c1ncccc1[SiH3] + nitric acid, O[N+](=O)[O-]	23.0	21.4
CS(=O)c1nccc(Cl)c1[SiH3] + hydrogen chloride, Cl -> CS(=O)c1ncccc1[SiH3] + chlorine, ClCl	25.7	25.3
O=S(CCl)c1ncccc1[SiH3] + hydrogen chloride, Cl -> CS(=O)c1ncccc1[SiH3] + chlorine, ClCl	24.7	23.9
CS(=O)c1nc(Cl)ccc1[SiH3] + hydrogen chloride, Cl -> CS(=O)c1ncccc1[SiH3] + chlorine, ClCl	30.2	29.7